**Torsional energies (calculated, gas phase, the rest relaxed at each angle, atoms numbered as in the SMILES, hydrogens last, machine-learned potential, ±0.4 kJ/mol)**

C=C(O)CBr

{"c1_c2_c4_br5_angle_degrees": -150, "torsional_energy_kj_per_mol": 3.8}
{"c1_c2_c4_br5_angle_degrees": -120, "torsional_energy_kj_per_mol": 0.0}
{"c1_c2_c4_br5_angle_degrees": -90, "torsional_energy_kj_per_mol": 10.5}
{"c1_c2_c4_br5_angle_degrees": -60, "torsional_energy_kj_per_mol": 22.4}
{"c1_c2_c4_br5_angle_degrees": -30, "torsional_energy_kj_per_mol": 18.6}
{"c1_c2_c4_br5_angle_degrees": 0, "torsional_energy_kj_per_mol": 15.4}
{"c1_c2_c4_br5_angle_degrees": 30, "torsional_energy_kj_per_mol": 18.6}
{"c1_c2_c4_br5_angle_degrees": 60, "torsional_energy_kj_per_mol": 22.4}
{"c1_c2_c4_br5_angle_degrees": 90, "torsional_energy_kj_per_mol": 10.5}
{"c1_c2_c4_br5_angle_degrees": 120, "torsional_energy_kj_per_mol": 0.0}
{"c1_c2_c4_br5_angle_degrees": 150, "torsional_energy_kj_per_mol": 3.8}
{"c1_c2_c4_br5_angle_degrees": 180, "torsional_energy_kj_per_mol": 14.4}

C[S@@](=O)CC(C)(C)C

{"c1_s2_c4_c5_angle_degrees": -150, "torsional_energy_kj_per_mol": 6.0}
{"c1_s2_c4_c5_angle_degrees": -120, "torsional_energy_kj_per_mol": 15.0}
{"c1_s2_c4_c5_angle_degrees": -90, "torsional_energy_kj_per_mol": 11.8}
{"c1_s2_c4_c5_angle_degrees": -60, "torsional_energy_kj_per_mol": 18.3}
{"c1_s2_c4_c5_angle_degrees": -30, "torsional_energy_kj_per_mol": 26.3}
{"c1_s2_c4_c5_angle_degrees": 0, "torsional_energy_kj_per_mol": 40.1}
{"c1_s2_c4_c5_angle_degrees": 30, "torsional_energy_kj_per_mol": 29.3}
{"c1_s2_c4_c5_angle_degrees": 60, "torsional_energy_kj_per_mol": 14.6}
{"c1_s2_c4_c5_angle_degrees": 90, "torsional_energy_kj_per_mol": 7.4}
{"c1_s2_c4_c5_angle_degrees": 120, "torsional_energy_kj_per_mol": 7.2}
{"c1_s2_c4_c5_angle_degrees": 150, "torsional_energy_kj_per_mol": 2.9}
{"c1_s2_c4_c5_angle_degrees": 180, "torsional_energy_kj_per_mol": 0.0}

O=C1OC[C@@H]1c1ccccc1

{"c4_c5_c6_c7_angle_degrees": -150, "torsional_energy_kj_per_mol": 1.3}
{"c4_c5_c6_c7_angle_degrees": -120, "torsional_energy_kj_per_mol": 0.8}
{"c4_c5_c6_c7_angle_degrees": -90, "torsional_energy_kj_per_mol": 0.8}
{"c4_c5_c6_c7_angle_degrees": -60, "torsional_energy_kj_per_mol": 0.0}
{"c4_c5_c6_c7_angle_degrees": -30, "torsional_energy_kj_per_mol": 2.0}
{"c4_c5_c6_c7_angle_degrees": 0, "torsional_energy_kj_per_mol": 4.6}
{"c4_c5_c6_c7_angle_degrees": 30, "torsional_energy_kj_per_mol": 1.4}
{"c4_c5_c6_c7_angle_degrees": 60, "torsional_energy_kj_per_mol": 0.8}
{"c4_c5_c6_c7_angle_degrees": 90, "torsional_energy_kj_per_mol": 0.7}
{"c4_c5_c6_c7_angle_degrees": 120, "torsional_energy_kj_per_mol": 0.0}
{"c4_c5_c6_c7_angle_degrees": 150, "torsional_energy_kj_per_mol": 1.7}
{"c4_c5_c6_c7_angle_degrees": 180, "torsional_energy_kj_per_mol": 4.7}